**Geometry (calculated, gas phase, Å, at the energy minimum)**

26
C9H11N3O3
H 1.27 3.69 -0.01
C -0.97 -2.18 -0.53
N 2.39 3.09 2.32
H -0.52 -0.42 2.05
H 2.96 2.55 2.96
C -0.13 0.49 1.60
C 0.88 1.19 2.23
H 1.27 0.84 3.18
H -0.53 2.44 -1.12
O -1.08 -3.96 -3.42
C -0.25 -3.24 -1.37
H -0.63 -4.22 -1.08
H -2.41 -0.30 0.39
C -1.72 0.13 -0.32
H 2.96 3.66 1.72
H 0.82 -3.16 -1.20
N -0.44 -3.10 -2.84
H -0.72 -0.79 -1.98
N -1.17 -0.98 -1.10
O 0.06 -2.12 -3.38
O -1.28 -2.49 0.60
C -0.65 0.92 0.38
C -0.13 2.08 -0.18
C 0.89 2.79 0.44
C 1.41 2.35 1.66
H -2.28 0.76 -1.01

Structure: Nc1ccc(CNC(=O)C[N+](=O)[O-])cc1